## Acidities (computed, gas phase, 298.15 K, ±1.9 kJ/mol)

### CC(N)CC(C)(C)C

ion formed	atom	deprotonation enthalpy (kJ/mol)
CC([NH-])CC(C)(C)C	N	1632

### CSC(C)(C)CC=O

ion formed	atom	deprotonation enthalpy (kJ/mol)
CSC(C)(C)[CH-]C=O	C	1493

### O=C(O)CC(=O)OBr

ion formed	atom	deprotonation enthalpy (kJ/mol)
O=C(O)[CH-]C(=O)OBr	C	1370
O=C([O-])CC(=O)OBr	O	1387

### CC(=O)ONC(=S)NC(C)(C)C

ion formed	atom	deprotonation enthalpy (kJ/mol)
CC(=O)O[N-]C(=S)NC(C)(C)C	N	1391
CC(=O)ONC(=S)[N-]C(C)(C)C	N	1406
[CH2-]C(=O)ONC(=S)NC(C)(C)C	C	1466

### CC(C)C1CC1c1ccc(N)cc1

ion formed	atom	deprotonation enthalpy (kJ/mol)
CC(C)C1CC1c1ccc([NH-])cc1	N	1534